Heats of reaction (computed, gas phase, 298.15 K, machine-learned potential, ±0.9 kcal/mol)

reaction: reaction enthalpy (kcal/mol)
- CC(c1ccnc(N(C)C)c1[N+](=O)[O-])C1CCCC(B(O)O)CC1 + water, O = CC(c1ccnc(N(C)C)c1)C1CCCC(B(O)O)CC1 + nitric acid, O[N+](=O)[O-]: 22.4
- CC(c1cc(Cl)nc(N(C)C)c1)C1CCCC(B(O)O)CC1 + hydrogen chloride, Cl = CC(c1ccnc(N(C)C)c1)C1CCCC(B(O)O)CC1 + chlorine, ClCl: 28.1
- COCC(O)(OC)c1cccc(S)c1 = COCC(=O)c1cccc(S)c1 + methanol, CO: 10.8
- COCC(O)(O)c1cccc(S)c1 = COCC(=O)c1cccc(S)c1 + water, O: 6.9